Molecules relaxed and distorted: calculated positions (bohr); atoms in the order of the SMILES, hydrogens last

# CNC(=O)Nc1ccccc1

Relaxed:
Positions:
C1 5.465 -2.948 1.964
N2 3.322 -1.770 0.730
C3 3.775 0.122 -0.957
O4 5.888 0.665 -1.692
N5 1.684 1.413 -1.866
C6 -0.855 1.190 -1.119
C7 -2.234 3.373 -0.574
C8 -4.770 3.212 0.078
C9 -5.954 0.871 0.237
C10 -4.586 -1.304 -0.307
C11 -2.060 -1.155 -1.011
H12 6.780 -3.620 0.538
H13 6.471 -1.643 3.198
H14 4.787 -4.545 3.062
H15 1.658 -1.759 1.643
H16 2.194 3.014 -2.752
H17 -1.303 5.190 -0.660
H18 -5.813 4.919 0.489
H19 -7.922 0.745 0.761
H20 -5.497 -3.131 -0.229
H21 -1.029 -2.841 -1.527

0.0894 hartree higher:
Positions:
C1 5.465 -2.948 1.964
N2 3.322 -1.770 0.730
C3 3.775 0.122 -0.957
O4 5.888 0.665 -1.692
N5 1.531 0.932 -1.602
C6 -0.855 1.190 -1.119
C7 -2.234 3.373 -0.574
C8 -4.770 3.212 0.078
C9 -5.954 0.871 0.237
C10 -4.586 -1.304 -0.307
C11 -2.060 -1.155 -1.011
H12 6.780 -3.620 0.538
H13 6.471 -1.643 3.198
H14 4.787 -4.545 3.062
H15 1.658 -1.759 1.643
H16 2.194 3.014 -2.752
H17 -1.303 5.190 -0.660
H18 -5.813 4.919 0.489
H19 -7.922 0.745 0.761
H20 -5.497 -3.131 -0.229
H21 -1.029 -2.841 -1.527

# CO/C=C\[C@H](O)C(C)(C)C

Relaxed:
Positions:
C1 -5.844 -1.413 -4.200
O2 -3.958 -0.817 -2.395
C3 -2.330 1.015 -3.158
C4 -0.599 2.012 -1.623
C5 -0.304 1.355 1.115
O6 -0.146 3.625 2.576
C7 2.052 -0.235 1.711
C8 1.829 -2.761 0.336
C9 2.146 -0.711 4.557
C10 4.457 1.124 0.882
H11 -7.005 -2.889 -3.378
H12 -7.017 0.232 -4.614
H13 -4.994 -2.104 -5.948
H14 -2.499 1.591 -5.120
H15 0.650 3.429 -2.401
H16 -1.952 0.256 1.715
H17 -1.561 4.662 2.118
H18 3.444 -3.956 0.801
H19 1.785 -2.503 -1.707
H20 0.110 -3.755 0.892
H21 0.426 -1.653 5.196
H22 3.748 -1.923 5.015
H23 2.336 1.054 5.596
H24 4.508 1.384 -1.161
H25 4.605 2.970 1.782
H26 6.108 0.009 1.413

0.0144 hartree higher:
Positions:
C1 -5.814 -1.384 -4.219
O2 -3.956 -0.807 -2.366
C3 -2.329 0.957 -3.161
C4 -0.596 1.966 -1.591
C5 -0.333 1.385 1.080
O6 -0.090 3.606 2.587
C7 2.054 -0.224 1.730
C8 1.785 -2.773 0.384
C9 2.140 -0.600 4.548
C10 4.474 1.074 0.833
H11 -6.886 -2.949 -3.366
H12 -7.024 0.259 -4.628
H13 -4.899 -2.141 -5.828
H14 -2.463 1.670 -5.147
H15 0.683 3.428 -2.393
H16 -1.970 0.251 1.680
H17 -1.548 4.656 2.073
H18 3.477 -3.910 0.772
H19 1.766 -2.430 -1.704
H20 0.178 -3.700 0.876
H21 0.412 -1.635 5.184
H22 3.757 -1.844 5.037
H23 2.364 1.133 5.616
H24 4.486 1.410 -1.209
H25 4.590 2.904 1.783
H26 6.083 -0.024 1.364